# Calculated isomers of C13H14O2 (gas phase, 298.15 K, ±0.2 kcal/mol)

isomer	relative enthalpy (kcal/mol)
COc1ccc(/C=C/C=C/[C@@H]2CO2)cc1	0.0
COc1ccc(/C=C/C=C\[C@@H]2CO2)cc1	0.8
COc1ccc(/C=C\C=C\[C@@H]2CO2)cc1	1.8
COc1ccc(/C=C\C=C/[C@@H]2CO2)cc1	3.3